Proton affinities (calculated, gas phase, 298.15 K, ±2 kJ/mol)

CC(=O)Oc1cc(C)ccn1:

| ion formed | atom | proton affinity (kJ/mol) |
| --- | --- | --- |
| CC(=O)Oc1cc(C)cc[nH+]1 | N | 956.3 |

COc1ccc(C(Cc2cccs2)C(=O)O)cc1:

| ion formed | atom | proton affinity (kJ/mol) |
| --- | --- | --- |
| COc1ccc(C(Cc2cccs2)C(O)=[OH+])cc1 | O | 867.9 |
| C[OH+]c1ccc(C(Cc2cccs2)C(=O)O)cc1 | O | 791.7 |

COc1ccc(C(=O)N=[N+]=[N-])cc1:

| ion formed | atom | proton affinity (kJ/mol) |
| --- | --- | --- |
| COc1ccc(C(=[OH+])N=[N+]=[N-])cc1 | O | 862.5 |
| C[OH+]c1ccc(C(=O)N=[N+]=[N-])cc1 | O | 759.1 |

O=S(=O)(c1ncccn1)c1cc(B(O)O)co1:

| ion formed | atom | proton affinity (kJ/mol) |
| --- | --- | --- |
| O=S(=O)(c1nccc[nH+]1)c1cc(B(O)O)co1 | N | 893.3 |
| O=S(=[OH+])(c1ncccn1)c1cc(B(O)O)co1 | O | 829.1 |
| O=S(=O)(c1ncccn1)c1cc(B(O)[OH2+])co1 | O | 750.1 |

COc1ccc(Cc2ccccc2)nn1:

| ion formed | atom | proton affinity (kJ/mol) |
| --- | --- | --- |
| COc1ccc(Cc2ccccc2)[nH+]n1 | N | 972.2 |
| COc1ccc(Cc2ccccc2)n[nH+]1 | N | 945.8 |
| C[OH+]c1ccc(Cc2ccccc2)nn1 | O | 764.0 |

CC(=O)OC(C)OC(F)(F)F:

| ion formed | atom | proton affinity (kJ/mol) |
| --- | --- | --- |
| CC(=[OH+])OC(C)OC(F)(F)F | O | 806.0 |

CSC=COP(=O)(O)O:

| ion formed | atom | proton affinity (kJ/mol) |
| --- | --- | --- |
| CSC=COP(O)(O)=[OH+] | O | 881.6 |
| C[SH+]C=COP(=O)(O)O | S | 841.3 |
| CSC=C[OH+]P(=O)(O)O | O | 763.4 |

FC(F)(F)C1CC(Br)CO1:

| ion formed | atom | proton affinity (kJ/mol) |
| --- | --- | --- |
| FC(F)(F)C1CC(Br)C[OH+]1 | O | 755.7 |

CS(=O)(=O)COC(=O)C(O)[N+](=O)[O-]:

| ion formed | atom | proton affinity (kJ/mol) |
| --- | --- | --- |
| CS(=O)(=[OH+])COC(=O)C(O)[N+](=O)[O-] | O | 779.8 |
| CS(=O)(=O)COC(=[OH+])C(O)[N+](=O)[O-] | O | 769.1 |

C[Si](C)(C)CN=C[N+](=O)[O-]:

| ion formed | atom | proton affinity (kJ/mol) |
| --- | --- | --- |
| C[Si](C)(C)C[NH+]=C[N+](=O)[O-] | N | 861.9 |

CC(C)(C)NC(N)=S:

| ion formed | atom | proton affinity (kJ/mol) |
| --- | --- | --- |
| CC(C)(C)NC(N)=[SH+] | S | 933.4 |

CN(C)c1cc2ccc(C(C)(C)C)cc2o1:

| ion formed | atom | proton affinity (kJ/mol) |
| --- | --- | --- |
| C[NH+](C)c1cc2ccc(C(C)(C)C)cc2o1 | N | 913.5 |